Geometry, computed (isolated molecules, Å, at the energy minimum)

NS(=O)(=O)[C@H]1S[C@H]2[C@@H](C[C@H]3CCCC[C@H]3C(=O)O)CCC[C@@H]2[C@H]1F, C16H26FNO4S2:

50
C16H26FNO4S2
N 2.71 1.30 0.78
S 3.49 0.25 1.77
O 4.90 0.45 1.61
O 2.88 0.30 3.05
C 3.12 -1.39 1.10
S 1.42 -1.89 1.44
C 0.92 -1.94 -0.33
C -0.43 -1.29 -0.67
C -0.66 -0.00 0.12
C -1.93 0.78 -0.24
C -3.21 -0.00 0.06
C -3.43 -0.21 1.56
C -3.44 1.12 2.30
C -2.18 1.93 2.03
C -1.98 2.12 0.53
C -0.74 2.92 0.23
O 0.22 3.06 0.96
O -0.77 3.45 -1.00
C -0.45 -1.01 -2.20
C 0.48 -1.94 -2.98
C 1.95 -1.73 -2.58
C 2.03 -1.28 -1.12
C 3.33 -1.60 -0.41
F 4.36 -0.83 -0.91
H 1.97 1.82 1.24
H 3.37 1.88 0.28
H 3.81 -2.01 1.68
H 0.87 -3.00 -0.60
H -1.22 -2.00 -0.43
H 0.21 0.64 -0.04
H -0.65 -0.23 1.18
H -1.91 1.02 -1.30
H -4.06 0.56 -0.34
H -3.20 -0.96 -0.46
H -2.64 -0.85 1.97
H -4.37 -0.74 1.72
H -3.56 0.96 3.37
H -4.31 1.70 1.97
H -2.23 2.90 2.52
H -1.31 1.42 2.46
H -2.82 2.69 0.13
H 0.06 3.92 -1.12
H -1.47 -1.08 -2.57
H -0.12 0.02 -2.37
H 0.35 -1.77 -4.05
H 0.18 -2.98 -2.80
H 2.41 -0.98 -3.22
H 2.51 -2.66 -2.71
H 1.90 -0.20 -1.05
H 3.60 -2.64 -0.56

Rotational constants (GHz): 0.287, 0.164, 0.139

NS(=O)(=O)[C@H]1S[C@H]2[C@@H](C[C@@H]3CCCC[C@@H]3C(=O)O)CCC[C@@H]2[C@@H]1F, C16H26FNO4S2:

50
C16H26FNO4S2
N 3.97 2.34 -2.64
S 3.18 1.04 -2.00
O 3.94 -0.13 -2.29
O 2.82 1.40 -0.66
C 1.70 0.98 -3.01
S 0.77 -0.53 -2.62
C -0.68 0.40 -2.02
C -1.43 -0.24 -0.85
C -0.55 -0.50 0.37
C -1.21 -1.45 1.40
C -1.58 -0.73 2.70
C -0.35 -0.32 3.50
C 0.55 -1.52 3.78
C 0.94 -2.23 2.49
C -0.32 -2.65 1.72
C -0.02 -3.45 0.48
O -0.64 -3.39 -0.56
O 1.00 -4.31 0.65
C -2.62 0.68 -0.55
C -2.20 2.13 -0.27
C -1.35 2.72 -1.39
C -0.17 1.79 -1.66
C 0.78 2.18 -2.76
F 0.08 2.41 -3.94
H 4.18 3.03 -1.93
H 4.80 2.05 -3.14
H 2.05 0.98 -4.04
H -1.37 0.49 -2.86
H -1.82 -1.21 -1.18
H -0.30 0.44 0.86
H 0.40 -0.91 0.02
H -2.13 -1.84 0.95
H -2.19 -1.40 3.31
H -2.20 0.14 2.48
H 0.22 0.43 2.95
H -0.66 0.15 4.44
H 1.45 -1.20 4.32
H 0.02 -2.22 4.43
H 1.55 -1.57 1.87
H 1.55 -3.11 2.71
H -0.88 -3.33 2.37
H 1.09 -4.78 -0.19
H -3.19 0.29 0.30
H -3.30 0.67 -1.40
H -3.09 2.74 -0.12
H -1.64 2.17 0.67
H -1.00 3.71 -1.12
H -1.94 2.82 -2.30
H 0.45 1.71 -0.76
H 1.35 3.09 -2.54

Rotational constants (GHz): 0.285, 0.153, 0.131